Reaction thermochemistry, calculated (isolated molecules, 298.15 K, ±0.7 kcal/mol):

reaction	type	ΔH (kcal/mol)	ΔG (kcal/mol)
OB(O)c1ncncn1 + ClCl (chlorine) = OB(O)c1ncnc(Cl)n1 + Cl (hydrogen chloride)	chlorination of the aromatic ring	-29.9	-29.3
OB(O)c1ncncn1 + O[N+](=O)[O-] (nitric acid) = O=[N+]([O-])c1ncnc(B(O)O)n1 + O (water)	nitration of the aromatic ring with nitric acid	-23.1	-21.9
OB(O)c1ncno1 + ClCl (chlorine) = OB(O)c1nc(Cl)no1 + Cl (hydrogen chloride)	chlorination of the aromatic ring	-19.9	-19.5
OB(O)c1ncno1 + O[N+](=O)[O-] (nitric acid) = O=[N+]([O-])c1noc(B(O)O)n1 + O (water)	nitration of the aromatic ring with nitric acid	-17.3	-16.2
OB(O)c1ncon1 + O[N+](=O)[O-] (nitric acid) = O=[N+]([O-])c1nc(B(O)O)no1 + O (water)	nitration of the aromatic ring with nitric acid	-15.7	-14.5
OB(O)c1ncon1 + ClCl (chlorine) = OB(O)c1noc(Cl)n1 + Cl (hydrogen chloride)	chlorination of the aromatic ring	-30.6	-29.9
OB(O)c1nnc[nH]1 + O[N+](=O)[O-] (nitric acid) = O=[N+]([O-])c1nnc(B(O)O)[nH]1 + O (water)	nitration of the aromatic ring with nitric acid	-15.6	-14.5
OB(O)c1nnc[nH]1 + ClCl (chlorine) = OB(O)c1nnc(Cl)[nH]1 + Cl (hydrogen chloride)	chlorination of the aromatic ring	-25.7	-25.3
OB(O)c1nncs1 + O[N+](=O)[O-] (nitric acid) = O=[N+]([O-])c1nnc(B(O)O)s1 + O (water)	nitration of the aromatic ring with nitric acid	-26.1	-24.7
OB(O)c1nncs1 + ClCl (chlorine) = OB(O)c1nnc(Cl)s1 + Cl (hydrogen chloride)	chlorination of the aromatic ring	-25.4	-24.9
OB(O)c1nnncc1NC(F)(F)F + ClCl (chlorine) = OB(O)c1nnnc(Cl)c1NC(F)(F)F + Cl (hydrogen chloride)	chlorination of the aromatic ring	-14.7	-13.9
OB(O)c1nnncc1NC(F)(F)F + O[N+](=O)[O-] (nitric acid) = O=[N+]([O-])c1nnnc(B(O)O)c1NC(F)(F)F + O (water)	nitration of the aromatic ring with nitric acid	-16.4	-14.3